## Electron affinities of radicals, calculated (gas phase, 298.15 K, ±0.5 kcal/mol)

radical: anion; electron affinity (kcal/mol)
Cc1ccnc(C[NH])c1: Cc1ccnc(C[NH-])c1; 22.8
Cc1ccnc(C[O])c1: Cc1ccnc(C[O-])c1; 49.2
Cc1ccnc([NH])c1: Cc1ccnc([NH-])c1; 45.6
[CH2]S(=O)(=O)c1cc(C)ccn1: [CH2-]S(=O)(=O)c1cc(C)ccn1; 53.8
Cc1ccnc([S])c1: Cc1ccnc([S-])c1; 59.1